Reaction enthalpies from bond strengths (calculated, isolated molecules, 298.15 K, bond dissociation enthalpies in kcal/mol, ±0.5 kcal/mol)

CC(=CC(=O)O)P(C)C + water, O -> CP(C)C(O)=CC(=O)O + methane, C: ΔH -3.5 kcal/mol
  broken: C-C in CC(=CC(=O)O)P(C)C 93.7, O-H in water, O 118.6
  formed: C-O in CP(C)C(O)=CC(=O)O 111.1, C-H in methane, C 104.7